Calculated reaction thermochemistry (gas phase, 298.15 K, ±3 kJ/mol)

{"reaction": "NCN1CCN(CN)CC1 + ClCl (chlorine) → NCN1CCN(C(N)Cl)CC1 + Cl (hydrogen chloride)", "heat_of_reaction_kj_per_mol": -150.0, "gibbs_energy_of_reaction_kj_per_mol": -149.5, "log10_k": 26.2}